## Isomers (computed, isolated molecules, 298.15 K)

### C11H21ClN2O4S2 (±0.013 eV)

| isomer | enthalpy above the lowest of these (eV) |
| --- | --- |
| C[C@H]1C[C@H](Cl)C[C@@H]2[C@H]1N[C@@H](S(N)(=O)=O)C[C@@H]2S(C)(=O)=O | 0.000 |
| C[C@H]1C[C@H](Cl)C[C@@H]2[C@H]1N[C@H](S(N)(=O)=O)C[C@H]2S(C)(=O)=O | 0.030 |
| C[C@H]1C[C@H](Cl)C[C@H]2[C@@H]1N[C@@H](S(N)(=O)=O)C[C@H]2S(C)(=O)=O | 0.071 |
| C[C@H]1C[C@H](Cl)C[C@H]2[C@H]1N[C@H](S(N)(=O)=O)C[C@@H]2S(C)(=O)=O | 0.106 |

### C13H15NO2 (±0.03 eV)

| isomer | enthalpy above the lowest of these (eV) |
| --- | --- |
| CC(C)(C)c1c[nH]c2cc(C(=O)O)ccc12 | 0.000 |
| COC(=O)c1ccc2c(C(C)C)c[nH]c2c1 | 0.538 |
| CC(=O)Nc1cc2ccc(C(C)C)cc2o1 | 0.694 |

### C11H13N3O5 (±0.013 eV)

| isomer | enthalpy above the lowest of these (eV) |
| --- | --- |
| O=C(C[C@]1(O)C[C@H]2C[C@@]2(O)N1)c1cn(C(=O)O)cn1 | 0.000 |
| O=C(C[C@]1(O)C[C@@H]2C[C@]2(O)N1)c1cn(C(=O)O)cn1 | 0.116 |

### C19H37FNOPS (±0.015 eV)

| isomer | enthalpy above the lowest of these (eV) |
| --- | --- |
| CCO[C@]12C[C@@H](F)[C@]1(SCC)CN[C@@]([C@H](C)CC(C)C)(P(C)C)C2 | 0.000 |
| CCO[C@]12C[C@H](F)[C@]1(SCC)CN[C@]([C@H](C)CC(C)C)(P(C)C)C2 | 0.147 |
| CCO[C@]12C[C@H](F)[C@]1(SCC)CN[C@@]([C@H](C)CC(C)C)(P(C)C)C2 | 0.159 |
| CCO[C@]12C[C@H](F)[C@]1(SCC)CN[C@]([C@@H](C)CC(C)C)(P(C)C)C2 | 0.250 |